# Enthalpies of isomers of C16H22ClFNOPS (computed, isolated molecules, 298.15 K, ±0.014 eV)

isomer: ΔH relative to the lowest isomer listed (eV)
C[C@H]1CCC[C@H](Sc2ccc3c(c2)NC[C@]3(F)[P@@](C)CCl)O1: 0.000
C[C@H]1CCC[C@H](Sc2ccc3c(c2)NC[C@@]3(F)[P@](C)CCl)O1: 0.032
C[C@H]1CCC[C@H](Sc2ccc3c(c2)NC[C@]3(F)[P@](C)CCl)O1: 0.037
C[C@H]1CCC[C@H](Sc2ccc3c(c2)NC[C@@]3(F)[P@@](C)CCl)O1: 0.060